Conformers (calculated, gas phase, atoms numbered as in the SMILES, hydrogens last, ±0.4 kJ/mol)

CO[C@@H](O)[C@@](C)(O[C@@H]1CCS1)/C(C)=N/O:

conformer: shape | relative energy (kJ/mol)
1: C1-O2-C3-O4 65°; O2-C3-O4-H20 66°; O2-C3-C5-C6 51°; C3-C5-O7-C8 77°; C5-O7-C8-C9 -159°; hydrogen bond O4-H···N14 1.95 Å | 0.0
2: C1-O2-C3-O4 71°; O2-C3-O4-H20 70°; O2-C3-C5-C6 -177°; C3-C5-O7-C8 79°; C5-O7-C8-C9 -127° | 1.7
3: C1-O2-C3-O4 64°; O2-C3-O4-H20 63°; O2-C3-C5-C6 49°; C3-C5-O7-C8 71°; C5-O7-C8-C9 -110°; hydrogen bond O4-H···N14 2.00 Å | 5.9
4: C1-O2-C3-O4 64°; O2-C3-O4-H20 156°; O2-C3-C5-C6 64°; C3-C5-O7-C8 -172°; C5-O7-C8-C9 -164°; hydrogen bond O4-H···O7 2.14 Å | 8.7

CO[C@@H](O)[C@@](C)(O[C@@H]1CCS1)/C(C)=N\O:

1: C1-O2-C3-O4 67°; O2-C3-O4-H20 72°; O2-C3-C5-C6 173°; C3-C5-O7-C8 -159°; C5-O7-C8-C9 -164°; hydrogen bond O4-H···O7 2.14 Å | 0.0
2: C1-O2-C3-O4 69°; O2-C3-O4-H20 81°; O2-C3-C5-C6 171°; C3-C5-O7-C8 69°; C5-O7-C8-C9 -117°; hydrogen bond O4-H···O7 2.13 Å | 6.0
3: C1-O2-C3-O4 65°; O2-C3-O4-H20 87°; O2-C3-C5-C6 -40°; C3-C5-O7-C8 -53°; C5-O7-C8-C9 -163°; hydrogen bond O4-H···O15 1.94 Å | 13.1
4: C1-O2-C3-O4 64°; O2-C3-O4-H20 75°; O2-C3-C5-C6 170°; C3-C5-O7-C8 -174°; C5-O7-C8-C9 -164°; hydrogen bond O4-H···O7 2.10 Å | 16.7

CO[C@@H](O)[C@](C)(O[C@@H]1CCS1)/C(C)=N/O:

1: C1-O2-C3-O4 65°; O2-C3-O4-H20 75°; O2-C3-C5-C6 52°; C3-C5-O7-C8 87°; C5-O7-C8-C9 -170°; hydrogen bond O4-H···O7 2.22 Å | 0.0
2: C1-O2-C3-O4 63°; O2-C3-O4-H20 80°; O2-C3-C5-C6 179°; C3-C5-O7-C8 38°; C5-O7-C8-C9 179°; hydrogen bond O4-H···N14 2.01 Å | 0.9
3: C1-O2-C3-O4 64°; O2-C3-O4-H20 79°; O2-C3-C5-C6 180°; C3-C5-O7-C8 37°; C5-O7-C8-C9 179°; hydrogen bond O4-H···N14 2.09 Å | 2.1
4: C1-O2-C3-O4 64°; O2-C3-O4-H20 78°; O2-C3-C5-C6 -177°; C3-C5-O7-C8 26°; C5-O7-C8-C9 173°; hydrogen bond O4-H···N14 2.04 Å | 4.4
5: C1-O2-C3-O4 63°; O2-C3-O4-H20 68°; O2-C3-C5-C6 176°; C3-C5-O7-C8 54°; C5-O7-C8-C9 -109°; hydrogen bond O4-H···N14 1.92 Å | 8.4

N#C[C@@H](Br)CS:

1: C2-C3-C5-S6 65°; C3-C5-S6-H10 -68° | 0.0
2: C2-C3-C5-S6 171°; C3-C5-S6-H10 67° | 3.9
3: C2-C3-C5-S6 63°; C3-C5-S6-H10 75° | 5.4
4: C2-C3-C5-S6 -58°; C3-C5-S6-H10 68° | 7.3
5: C2-C3-C5-S6 -56°; C3-C5-S6-H10 -68° | 7.4

CSCOC(=O)/C=C/[SiH3]:

1: C1-S2-C3-O4 70°; S2-C3-O4-C5 179°; C3-O4-C5-O6 -1°; O4-C5-C7-C8 180° | 0.0
2: C1-S2-C3-O4 70°; S2-C3-O4-C5 -179°; C3-O4-C5-O6 0°; O4-C5-C7-C8 3° | 1.9

C=C[C@@H](O/C=C/P(C)C)C(=O)O:

1: C1-C2-C3-O4 -2°; C2-C3-O4-C5 -171°; C3-O4-C5-C6 0°; C5-C6-P7-C8 128°; C2-C3-C10-O11 84° | 0.0
2: C1-C2-C3-O4 132°; C2-C3-O4-C5 -174°; C3-O4-C5-C6 1°; C5-C6-P7-C8 129°; C2-C3-C10-O11 99° | 0.6
3: C1-C2-C3-O4 2°; C2-C3-O4-C5 -165°; C3-O4-C5-C6 -6°; C5-C6-P7-C8 -130°; C2-C3-C10-O11 82° | 2.1
4: C1-C2-C3-O4 2°; C2-C3-O4-C5 -84°; C3-O4-C5-C6 172°; C5-C6-P7-C8 128°; C2-C3-C10-O11 57° | 5.5
5: C1-C2-C3-O4 20°; C2-C3-O4-C5 66°; C3-O4-C5-C6 3°; C5-C6-P7-C8 127°; C2-C3-C10-O11 24° | 13.9